Bond strengths (computed, gas phase, 298.15 K, ±0.5 kcal/mol)

CC1CCC(=O)C(Cl)C1:

| bond | radicals formed | bond dissociation enthalpy (kcal/mol) |
| --- | --- | --- |
| C-C | [CH3] + O=C1CC[CH]CC1Cl | 90.0 |
| C-Cl | CC1C[CH]C(=O)CC1 + [Cl] | 75.0 |
| C-H | [CH2]C1CCC(=O)C(Cl)C1 + [H] | 102.1 |
| C-H | C[C]1CCC(=O)C(Cl)C1 + [H] | 97.9 |
| C-H | CC1[CH]CC(=O)C(Cl)C1 + [H] | 99.2 |
| C-H | CC1C[CH]C(=O)C(Cl)C1 + [H] | 92.0 |
| C-H | CC1CCC(=O)[C](Cl)C1 + [H] | 87.9 |
| C-H | CC1[CH]C(Cl)C(=O)CC1 + [H] | 97.8 |

O=C(O)CC1CCC1C1CCC1:

| bond | radicals formed | bond dissociation enthalpy (kcal/mol) |
| --- | --- | --- |
| C-O | O=[C]CC1CCC1C1CCC1 + [OH] | 109.2 |
| C-C | O=[C]O + [CH2]C1CCC1C1CCC1 | 92.2 |
| C-C | [CH2]C(=O)O + [CH]1CCC1C1CCC1 | 87.8 |
| C-C | O=C(O)CC1[CH]CC1 + [CH]1CCC1 | 92.1 |
| O-H | [O]C(=O)CC1CCC1C1CCC1 + [H] | 109.0 |
| C-H | O=C(O)[CH]C1CCC1C1CCC1 + [H] | 92.3 |
| C-H | O=C(O)C[C]1CCC1C1CCC1 + [H] | 99.1 |
| C-H | O=C(O)CC1[CH]CC1C1CCC1 + [H] | 100.6 |
| C-H | O=C(O)CC1C[CH]C1C1CCC1 + [H] | 100.1 |
| C-H | O=C(O)CC1CC[C]1C1CCC1 + [H] | 98.1 |
| C-H | O=C(O)CC1CCC1[C]1CCC1 + [H] | 97.5 |
| C-H | O=C(O)CC1CCC1C1[CH]CC1 + [H] | 100.4 |
| C-H | O=C(O)CC1CCC1C1C[CH]C1 + [H] | 100.0 |

N#Cc1ccc2nc(C#N)[nH]c2c1:

| bond | radicals formed | bond dissociation enthalpy (kcal/mol) |
| --- | --- | --- |
| C-C | [C]#N + N#Cc1nc2cc[c]cc2[nH]1 | 133.1 |
| C-C | N#Cc1ccc2n[c][nH]c2c1 + [C]#N | 131.7 |
| C-H | N#Cc1[c]cc2nc(C#N)[nH]c2c1 + [H] | 115.2 |
| C-H | N#Cc1c[c]c2nc(C#N)[nH]c2c1 + [H] | 115.8 |
| N-H | N#CC1=Nc2ccc(C#N)cc2[N]1 + [H] | 102.8 |
| C-H | N#Cc1[c]c2[nH]c(C#N)nc2cc1 + [H] | 115.8 |